**Bonds broken and formed, computed (gas phase, 298.15 K, bond dissociation enthalpies in kcal/mol, machine-learned potential, ±0.5 kcal/mol)**

CCCSCC1CO1 + hydrogen chloride (Cl) → chlorooxirane (ClC1CO1) + CCCSC: ΔH 9.6 kcal/mol
  broken: C-C in CCCSCC1CO1 89.0, Cl-H in hydrogen chloride (Cl) 103.0
  formed: C-Cl in chlorooxirane (ClC1CO1) 89.2, C-H in CCCSC 93.2

CCCSCCN + chloromethane (CCl) → methane (C) + CCCSC(Cl)CN: ΔH -6.1 kcal/mol
  broken: H-C in CCCSCCN 92.6, C-Cl in chloromethane (CCl) 83.6
  formed: H-C in methane (C) 104.7, C-Cl in CCCSC(Cl)CN 77.6

CCCSCCO + hydrogen peroxide (OO) → water (O) + CC(O)CSCCO: ΔH -66.5 kcal/mol
  broken: H-C in CCCSCCO 98.0, O-O in hydrogen peroxide (OO) 50.1
  formed: H-O in water (O) 118.6, C-O in CC(O)CSCCO 96.0